Calculated geometry of COC(=O)c1ccc(N[N+](=O)[O-])o1, C6H6N2O5 (gas phase, Å, at the energy minimum)

19
COC(=O)c1ccc(N[N+](=O)[O-])o1 C6H6N2O5
C -1.8846 -2.2000 2.8416
O -1.2753 -1.0869 2.1762
C -0.8819 -1.3511 0.9216
O -1.0097 -2.4149 0.3722
C -0.2787 -0.1650 0.3151
C -0.0678 1.1064 0.7440
C 0.5488 1.8143 -0.3317
C 0.6675 0.8921 -1.3233
N 1.1267 0.8972 -2.6365
N 2.1574 1.7372 -3.0170
O 2.7542 1.3982 -4.0219
O 2.3307 2.7380 -2.3536
O 0.1802 -0.3100 -0.9671
H -2.1305 -1.8437 3.8347
H -2.7798 -2.5105 2.3100
H -1.1908 -3.0347 2.8916
H -0.3314 1.4899 1.7128
H 0.8574 2.8397 -0.3699
H 1.2078 0.0036 -3.0987

Rotational constants (GHz): 2.972, 0.340, 0.308